## Bond strengths, computed (isolated molecules, 298.15 K, some bonds left out, from a machine-learned potential, ±0.4 kcal/mol)

### FCN1CCCO1

bond: radicals formed | bond dissociation enthalpy (kcal/mol)
C-F: fluorine atom, [F] + [CH2]N1CCCO1 | 112.1
C-N: [CH2]F + C1C[N]OC1 | 72.4
C-H: F[CH]N1CCCO1 + hydrogen atom, [H] | 100.3
C-H: FCN1[CH]CCO1 + hydrogen atom, [H] | 95.6
C-H: FCN1C[CH]CO1 + hydrogen atom, [H] | 99.5
C-H: FCN1CC[CH]O1 + hydrogen atom, [H] | 95.2

### FN1CCCO1

F-N: fluorine atom, [F] + C1C[N]OC1 | 64.4
C-H: FN1C[CH]CO1 + hydrogen atom, [H] | 99.8
C-H: FN1CC[CH]O1 + hydrogen atom, [H] | 97.3

### N#CCN1CCCO1

C-C: [C]#N + [CH2]N1CCCO1 | 112.8
C-N: [CH2]C#N + C1C[N]OC1 | 56.3
C-H: N#C[CH]N1CCCO1 + hydrogen atom, [H] | 85.6
C-H: N#CCN1[CH]CCO1 + hydrogen atom, [H] | 94.5
C-H: N#CCN1C[CH]CO1 + hydrogen atom, [H] | 99.0
C-H: N#CCN1CC[CH]O1 + hydrogen atom, [H] | 94.3

### N#CN1CCCO1

C-N: [C]#N + C1C[N]OC1 | 86.0
C-H: N#CN1[CH]CCO1 + hydrogen atom, [H] | 94.9
C-H: N#CN1C[CH]CO1 + hydrogen atom, [H] | 98.8
C-H: N#CN1CC[CH]O1 + hydrogen atom, [H] | 94.5

### NN1CCCO1

N-N: amino radical, [NH2] + C1C[N]OC1 | 53.9
N-H: [NH]N1CCCO1 + hydrogen atom, [H] | 85.5
C-H: NN1[CH]CCO1 + hydrogen atom, [H] | 95.5
C-H: NN1C[CH]CO1 + hydrogen atom, [H] | 99.3
C-H: NN1CC[CH]O1 + hydrogen atom, [H] | 93.8

### O=C(O)N1CCCO1

C-O: O=[C]N1CCCO1 + hydroxyl radical, [OH] | 108.7
C-N: O=[C]O + C1C[N]OC1 | 75.2
O-H: [O]C(=O)N1CCCO1 + hydrogen atom, [H] | 109.9
C-H: O=C(O)N1[CH]CCO1 + hydrogen atom, [H] | 95.9
C-H: O=C(O)N1C[CH]CO1 + hydrogen atom, [H] | 99.4
C-H: O=C(O)N1CC[CH]O1 + hydrogen atom, [H] | 96.2

### O=CN1CCCO1

C-N: formyl radical, [CH]=O + C1C[N]OC1 | 72.8
C-H: O=[C]N1CCCO1 + hydrogen atom, [H] | 95.5
C-H: O=CN1[CH]CCO1 + hydrogen atom, [H] | 93.0
C-H: O=CN1C[CH]CO1 + hydrogen atom, [H] | 99.6
C-H: O=CN1CC[CH]O1 + hydrogen atom, [H] | 95.9

### O=[N+]([O-])c1ccc(N2CCCO2)cc1

C-N: O=[N+]([O-])c1cc[c]cc1 + C1C[N]OC1 | 81.6
C-H: O=[N+]([O-])c1[c]cc(N2CCCO2)cc1 + hydrogen atom, [H] | 115.3
C-H: O=[N+]([O-])c1c[c]c(N2CCCO2)cc1 + hydrogen atom, [H] | 112.8
C-H: O=[N+]([O-])c1ccc(N2[CH]CCO2)cc1 + hydrogen atom, [H] | 91.7
C-H: O=[N+]([O-])c1ccc(N2C[CH]CO2)cc1 + hydrogen atom, [H] | 99.4
C-H: O=[N+]([O-])c1ccc(N2CC[CH]O2)cc1 + hydrogen atom, [H] | 95.0
C-N: O=[N+][O-] + [c]1ccc(N2CCCO2)cc1 | 75.7